**Computed geometry (isolated molecules, Å, at the energy minimum)**

17
C4H7N3O3
O 0.137 0.886 1.717
H -0.451 -2.140 0.354
C -1.568 1.846 -1.875
O 2.293 -0.377 0.588
H 3.086 -0.843 0.861
N 1.448 -1.444 0.096
N -0.441 0.053 -1.603
C 0.196 -1.406 0.836
H 1.075 0.802 1.507
C -0.531 -0.062 0.913
N -0.951 0.947 -2.555
H 1.248 -1.153 -0.857
H -2.094 2.708 -2.242
C -0.803 0.503 -0.449
O -1.529 1.644 -0.540
H 0.383 -1.732 1.858
H -1.499 -0.232 1.390

Structure: ONC[C@@H](O)c1nnco1

27
C6H15BN2O3
H -1.388 -1.089 4.451
C -0.336 -0.935 1.246
H 0.265 2.602 -3.735
H -1.516 0.329 -0.876
C 0.379 0.928 -2.605
H 1.327 0.693 -3.095
H -1.310 2.487 -1.590
C 0.484 0.547 -1.138
B -0.323 -1.248 2.789
H -0.416 0.347 -3.090
H -1.140 -1.547 0.812
C 0.969 -1.275 0.524
H 0.033 1.189 1.432
O 0.772 -1.860 3.332
H 1.210 -2.330 0.649
C 0.890 -0.912 -0.955
N -0.771 0.871 -0.445
H 1.251 1.186 -0.689
H 1.852 -1.090 -1.443
N 0.160 2.361 -2.756
C -0.712 0.530 0.976
O -1.424 -0.885 3.516
H 0.152 -1.550 -1.454
H 0.720 -2.032 4.273
H 1.787 -0.716 0.987
H -1.673 0.767 1.430
O -1.242 2.632 -2.546

Structure: ONC[C@@H]1CC[C@@H](B(O)O)CN1

30
C7H16ClN3O3
H -0.123 -3.439 -2.219
C -0.586 -2.749 -1.516
H -0.297 3.047 -0.616
H -1.176 -3.326 -0.803
H 1.134 -2.653 -0.218
C 1.657 0.502 0.217
N 0.070 2.321 -0.019
H -0.635 1.618 4.358
H -1.181 0.005 2.091
H -1.164 -1.240 -3.971
O -0.824 1.967 3.485
O -0.770 -1.057 -3.117
H 1.092 -1.415 -1.499
H -1.578 0.964 -0.161
Cl 1.399 -1.365 2.172
H 0.486 0.896 -1.553
C -0.414 0.627 1.634
H 0.646 2.206 2.248
C -1.020 1.554 0.575
N 0.235 1.389 2.695
C 0.991 1.464 -0.761
C 0.490 -1.976 -0.784
H 2.219 1.062 0.965
H 2.357 -0.161 -0.288
H -1.920 -1.258 -1.567
N -1.533 -1.913 -2.240
O -0.188 -1.094 0.103
H -1.707 2.237 1.073
C 0.589 -0.303 0.943
H 1.751 2.091 -1.227

Structure: ONCCO[C@@]1(Cl)CCNC[C@@H]1NO

30
C7H16ClN3O3
H 1.230 4.046 -0.318
H 1.314 1.869 1.004
H 0.398 -1.486 -1.514
O -1.817 -1.814 -2.510
H -2.350 -1.094 -0.795
C -0.633 -2.664 -0.007
H 0.437 3.142 -1.616
H -1.819 -1.234 -3.273
H 4.044 3.199 -0.510
H -1.037 -3.383 -0.718
N -1.638 -2.389 1.017
O 0.271 0.894 -0.502
C 0.106 -0.267 0.217
H -0.367 0.521 2.166
C 1.126 3.063 -0.774
Cl 1.761 -0.800 0.834
H -0.204 -1.892 2.515
C -1.115 -1.500 2.047
N 2.417 2.679 -1.326
H -0.336 2.475 0.695
H -1.869 -1.379 2.823
N -1.581 -0.887 -1.428
H -1.969 -3.250 1.426
O 3.342 2.615 -0.220
C 0.571 2.079 0.233
C -0.812 -0.142 1.426
H -1.741 0.312 1.070
H 0.300 -3.062 0.406
H 2.341 1.708 -1.616
C -0.369 -1.358 -0.752

Structure: ONCCO[C@@]1(Cl)CCNC[C@H]1NO

29
C8H16BrNO2S
C 1.417 -0.106 0.717
N -1.498 2.806 -1.425
H 1.278 1.562 -0.668
H 2.479 -1.869 0.066
H -0.878 3.008 -3.203
O -0.769 2.302 -2.564
H -1.425 0.024 -1.748
H -3.226 1.705 -1.788
S 1.808 -2.365 2.309
H -2.902 2.132 -0.103
H -1.616 -1.785 0.989
H -0.749 -0.941 2.273
H -2.591 -0.283 -0.442
H 3.336 -0.912 1.271
H 2.212 0.187 -1.281
H 1.318 0.487 1.629
C 0.191 -2.758 1.614
H -0.789 2.840 -0.699
H 0.103 -1.120 -0.644
H 0.328 -3.339 0.698
C -1.828 0.411 -0.808
C -0.623 -1.503 1.347
O -0.781 0.571 0.130
Br 3.618 1.661 0.124
C 2.354 -1.281 0.980
C -2.447 1.776 -1.029
C 0.021 -0.585 0.315
H -0.308 -3.397 2.340
C 1.966 0.771 -0.397

Structure: ONCCO[C@@H]1CCSC[C@H]1CBr